## Bonds broken and formed (computed, isolated molecules, 298.15 K, bond dissociation enthalpies in kJ/mol, from a machine-learned potential, ±2 kJ/mol)

CC(C)(C)CN=CCN + S → NCS + C=NCC(C)(C)C; broken C-C in CC(C)(C)CN=CCN 348, S-H in S 380; formed C-S in NCS 289, C-H in C=NCC(C)(C)C 405; ΔH 728 - 694 = 34 kJ/mol

CC=NCC#N + Br → N#CCBr + CC=N; broken C-N in CC=NCC#N 273, Br-H in Br 365; formed C-Br in N#CCBr 243, N-H in CC=N 373; ΔH 638 - 616 = 22 kJ/mol

CC=NCC(C)C + ClCl → Cl + CC(C)CN=CCCl; broken H-C in CC=NCC(C)C 380, Cl-Cl in ClCl 242; formed H-Cl in Cl 431, C-Cl in CC(C)CN=CCCl 302; ΔH 622 - 733 = -111 kJ/mol

CCC=NC + BrBr → CN=CCBr + CBr; broken C-C in CCC=NC 328, Br-Br in BrBr 192; formed C-Br in CN=CCBr 246, C-Br in CBr 294; ΔH 520 - 540 = -20 kJ/mol

CCC=NCBr + BrBr → BrCBr + CCC=NBr; broken C-N in CCC=NCBr 309, Br-Br in BrBr 192; formed C-Br in BrCBr 274, N-Br in CCC=NBr 185; ΔH 501 - 459 = 42 kJ/mol

CCC=NCC(F)(F)F + O → OC(F)(F)F + CCC=NC; broken C-C in CCC=NCC(F)(F)F 370, O-H in O 496; formed C-O in OC(F)(F)F 480, C-H in CCC=NC 372; ΔH 866 - 852 = 14 kJ/mol